Distorted molecules, calculated forces (kcal/mol/Å, ±0.2) and positions (Å). Atoms in the order of the SMILES, hydrogens last

# CN(C)C[SiH2]S

Energy above the relaxed shape: 140.5 kcal/mol

atom Fx Fy Fz x y z
C1 184.8 219.9 -53.7 -1.017 -0.258 1.255
N2 117.3 -37.2 -37.9 -0.467 -0.651 -0.006
C3 26.0 213.9 121.0 0.220 -2.125 0.128
C4 -128.2 109.7 246.4 0.914 0.178 -0.339
Si5 -38.4 -8.6 153.6 0.449 1.918 -1.022
S6 -71.7 67.0 -92.8 -1.252 1.476 -1.886
H7 -39.1 -64.5 1.4 -1.093 0.949 1.200
H8 12.4 -13.1 4.7 -0.235 -0.184 2.026
H9 -161.0 -134.9 69.4 -1.546 -0.946 1.555
H10 -9.6 -6.4 -3.6 0.988 -1.986 0.918
H11 74.3 -44.9 -158.0 0.694 -2.339 -0.651
H12 -128.5 -117.4 50.9 -0.463 -2.677 0.455
H13 107.1 -112.6 -212.1 1.254 -0.104 -1.122
H14 -27.9 -15.6 -34.1 1.645 0.272 0.557
H15 49.8 34.2 -41.6 1.249 2.656 -1.807
H16 35.0 -26.1 -40.2 -0.170 2.898 0.287
H17 -2.4 -63.4 26.8 -1.603 0.319 -1.572

# O=C(O)CC(=O)C[C@H](O)C(F)F

Energy above the relaxed shape: 9.5 kcal/mol

atom Fx Fy Fz x y z
O1 3.2 -40.0 -61.1 -1.798 1.881 -0.414
C2 -26.5 64.7 78.9 -1.864 1.227 -1.482
O3 16.7 -28.2 -28.3 -2.916 1.339 -2.283
C4 7.4 -41.8 -14.8 -0.860 0.294 -1.964
C5 -24.6 -17.7 -1.8 0.315 0.236 -1.020
O6 35.5 16.3 -5.2 1.341 0.751 -1.350
C7 -19.4 1.7 -11.7 0.157 -0.533 0.259
C8 -39.1 -11.3 64.4 1.307 -0.249 1.174
O9 52.1 3.8 -66.2 2.517 -0.679 0.769
C10 3.3 16.8 -0.1 1.077 -1.006 2.505
F11 -6.6 4.2 0.5 -0.010 -0.502 3.138
F12 -2.8 -13.7 -8.6 0.844 -2.312 2.319
H13 -17.8 23.2 17.6 -3.506 1.988 -1.950
H14 8.6 22.5 1.4 -1.330 -0.728 -2.057
H15 -2.6 -0.7 5.0 -0.511 0.588 -2.960
H16 14.4 -6.2 -2.4 -0.816 -0.234 0.706
H17 0.6 10.5 3.7 0.107 -1.611 0.004
H18 -5.0 11.5 -4.3 1.334 0.790 1.482
H19 -3.0 -18.6 33.9 2.691 -0.215 -0.103
H20 5.6 3.2 -0.9 1.922 -0.923 3.180

# C=C[C@H](OC(C)=O)c1ccccc1

Energy above the relaxed shape: 11.4 kcal/mol

atom Fx Fy Fz x y z
C1 9.7 -13.6 -8.2 1.575 2.621 -0.902
C2 -45.6 3.3 -5.2 1.712 1.297 -0.901
C3 8.8 31.5 41.7 0.581 0.281 -0.949
O4 -25.0 1.0 -3.5 -0.639 1.026 -1.005
C5 27.0 8.3 2.2 -1.729 0.339 -1.486
C6 9.4 8.2 -54.1 -2.972 1.184 -1.432
O7 -13.6 -2.2 -2.6 -1.610 -0.786 -1.888
C8 -10.2 -8.9 -77.4 0.608 -0.588 0.317
C9 4.5 25.7 47.3 0.571 -0.030 1.536
C10 -10.8 -45.5 34.2 0.590 -0.836 2.652
C11 10.0 34.0 -75.2 0.571 -2.263 2.572
C12 -5.7 58.3 36.5 0.602 -2.834 1.243
C13 10.7 -27.5 39.9 0.574 -1.960 0.133
H14 -14.0 7.6 1.6 0.619 3.072 -0.993
H15 4.5 5.2 4.3 2.447 3.243 -0.938
H16 40.4 -15.0 2.0 2.644 0.846 -0.859
H17 4.3 -17.8 -21.8 0.646 -0.322 -1.812
H18 6.8 -0.2 5.2 -3.794 0.689 -1.958
H19 1.0 -21.7 11.3 -2.805 2.181 -1.920
H20 -11.2 7.2 40.3 -3.222 1.352 -0.437
H21 1.1 -4.1 -6.6 0.554 1.047 1.690
H22 2.0 2.6 -6.7 0.553 -0.412 3.654
H23 -1.1 -10.1 18.8 0.608 -2.884 3.424
H24 -1.0 -25.0 -6.8 0.632 -3.880 1.139
H25 -1.7 -1.4 -17.4 0.588 -2.396 -0.835

# O=C1C=CC[C@H](c2ccncc2)C1

Energy above the relaxed shape: 184.0 kcal/mol

atom Fx Fy Fz x y z
O1 28.2 121.7 88.6 -3.056 -2.207 -1.119
C2 46.2 -172.1 -175.5 -2.558 -1.100 -0.445
C3 -140.3 14.2 113.4 -3.149 -0.421 0.574
C4 125.3 -77.5 -114.5 -2.583 0.549 1.308
C5 -20.4 110.2 45.5 -1.061 0.747 0.981
C6 16.7 -41.1 -176.1 -0.249 -0.293 0.492
C7 -50.3 -102.4 100.2 1.165 0.056 -0.021
C8 -20.1 208.9 -134.9 1.472 0.836 -0.986
C9 -12.5 -114.5 30.5 2.766 1.396 -1.224
N10 24.4 130.8 -104.5 3.856 0.661 -0.574
C11 -261.9 35.3 -39.6 3.703 -0.355 0.125
C12 94.8 -69.5 95.2 2.214 -0.663 0.381
C13 -118.8 96.5 292.7 -1.122 -0.785 -1.026
H14 66.8 15.6 -47.2 -4.268 -0.749 1.032
H15 -54.6 60.4 78.1 -2.911 1.197 1.962
H16 -2.5 -35.3 35.6 -0.970 1.672 0.247
H17 -22.3 16.0 -7.8 -0.503 1.008 1.921
H18 -1.5 -41.2 44.6 -0.196 -1.225 0.918
H19 60.1 -27.1 3.6 0.495 1.438 -1.389
H20 19.8 9.3 15.8 2.870 1.942 -2.157
H21 120.2 -78.0 75.6 4.393 -0.789 0.607
H22 5.6 6.0 -21.5 2.032 -1.369 1.234
H23 104.4 -205.1 -114.1 -0.717 -1.434 -1.500
H24 -7.5 138.7 -83.6 -1.111 -0.026 -1.600